Computed geometry and vibrations of N/C=C\OCc1ccc(F)cc1, C9H10FNO (isolated molecules, Å, at the energy minimum):

22
C9H10FNO
N 2.6347 -2.0553 -0.1322
C 2.5396 -1.0892 0.8751
C 1.4009 -0.8042 1.5070
O 0.2848 -1.5715 1.2609
C -0.9249 -0.8375 1.2941
C -1.0453 0.1740 0.1807
C -0.3042 0.0489 -0.9919
C -0.4463 0.9744 -2.0201
C -1.3399 2.0161 -1.8567
F -1.4771 2.9169 -2.8455
C -2.0916 2.1706 -0.7066
C -1.9298 1.2418 0.3147
H 1.9076 -2.7512 -0.0699
H 3.5409 -2.4870 -0.1962
H 3.4284 -0.5180 1.0913
H 1.3068 -0.0087 2.2330
H -1.7149 -1.5838 1.2190
H -1.0287 -0.3334 2.2610
H 0.4030 -0.7619 -1.0975
H 0.1282 0.8997 -2.9313
H -2.7726 3.0035 -0.6171
H -2.4997 1.3558 1.2281

Harmonic vibrations (cm^-1): 34, 44, 81, 144, 163, 238, 315, 317, 333, 387, 422, 422, 499, 523, 590, 640, 705, 708, 717, 729, 764, 829, 843, 855, 883, 950, 978, 987, 1033, 1057, 1076, 1115, 1146, 1178, 1202, 1232, 1264, 1301, 1309, 1322, 1331, 1389, 1421, 1452, 1501, 1553, 1645, 1650, 1660, 1742, 3008, 3091, 3173, 3190, 3198, 3216, 3216, 3228, 3556, 3661
Zero-point energy: 462 kJ/mol
Entropy at 298.15 K (vibrations below 60 cm^-1 counted as 60): 435.4 J/(mol K)
Rotational constants (GHz): 1.867, 0.506, 0.427